Calculated conformers (isolated molecules, atoms numbered as in the SMILES, hydrogens last, from a machine-learned potential, ±0.1 kcal/mol)

COCN(CC=O)c1nnc(O[C@H]2CC[C@@H]3CCCC[C@@H]3CC2)[nH]1:

conformer: shape | ΔE (kcal/mol)
1: C1-O2-C3-N4 67°; O2-C3-N4-C5 -148°; C3-N4-C5-C6 -66°; N4-C5-C6-O7 14°; C3-N4-C8-N9 150°; C15 on C16 equatorial; C22 on C21 axial; hydrogen bond N24-H···O2 2.27 Å | 0.00
2: C1-O2-C3-N4 -69°; O2-C3-N4-C5 -54°; C3-N4-C5-C6 -152°; N4-C5-C6-O7 -177°; C3-N4-C8-N9 -139° | 3.88
3: C1-O2-C3-N4 70°; O2-C3-N4-C5 -154°; C3-N4-C5-C6 155°; N4-C5-C6-O7 175°; C3-N4-C8-N9 146°; C15 on C16 axial; C22 on C21 equatorial; hydrogen bond N24-H···O2 2.22 Å | 6.42
4: C1-O2-C3-N4 69°; O2-C3-N4-C5 -152°; C3-N4-C5-C6 79°; N4-C5-C6-O7 -131°; C3-N4-C8-N9 147°; C15 on C16 equatorial; C22 on C21 axial; hydrogen bond N24-H···O2 2.17 Å | 7.75
5: C1-O2-C3-N4 -71°; O2-C3-N4-C5 -53°; C3-N4-C5-C6 -130°; N4-C5-C6-O7 -102°; C3-N4-C8-N9 13°; C15 on C16 axial; C22 on C21 equatorial; hydrogen bond N24-H···O7 2.12 Å | 7.88

COCN(CC=O)c1nnc(O[C@@H]2CC[C@@H]3CCCC[C@@H]3CC2)[nH]1:

1: C1-O2-C3-N4 68°; O2-C3-N4-C5 -149°; C3-N4-C5-C6 -66°; N4-C5-C6-O7 13°; C3-N4-C8-N9 150°; C15 on C16 axial; C22 on C21 equatorial; hydrogen bond N24-H···O2 2.25 Å | 0.00
2: C1-O2-C3-N4 68°; O2-C3-N4-C5 -144°; C3-N4-C5-C6 -67°; N4-C5-C6-O7 140°; C3-N4-C8-N9 149°; hydrogen bond N24-H···O2 2.25 Å | 3.93
3: C1-O2-C3-N4 -179°; O2-C3-N4-C5 150°; C3-N4-C5-C6 -78°; N4-C5-C6-O7 131°; C3-N4-C8-N9 -145°; C15 on C16 axial; C22 on C21 equatorial; hydrogen bond N24-H···O2 2.20 Å | 4.36
4: C1-O2-C3-N4 177°; O2-C3-N4-C5 150°; C3-N4-C5-C6 -149°; N4-C5-C6-O7 14°; C3-N4-C8-N9 -136°; C15 on C16 axial; C22 on C21 equatorial; hydrogen bond N24-H···O2 2.26 Å | 5.68
5: C1-O2-C3-N4 -69°; O2-C3-N4-C5 -55°; C3-N4-C5-C6 -70°; N4-C5-C6-O7 -1°; C3-N4-C8-N9 -136° | 5.94